Molecules relaxed and distorted: calculated positions (Å); atoms in the order of the SMILES, hydrogens last

OC[C@@H]1CCC=C[C@@H]1CO

Relaxed:
atom x y z
O1 -0.824 0.240 -2.425
C2 -0.334 -0.639 -1.407
C3 0.674 0.119 -0.558
C4 1.630 -0.861 0.125
C5 0.886 -1.806 1.065
C6 -0.093 -1.062 1.924
C7 -0.453 0.201 1.684
C8 0.037 1.014 0.516
C9 -1.100 1.897 0.003
O10 -0.718 2.716 -1.079
H11 -1.525 -0.204 -2.905
H12 -1.162 -1.006 -0.793
H13 0.156 -1.498 -1.875
H14 1.245 0.749 -1.242
H15 2.185 -1.429 -0.622
H16 2.359 -0.288 0.702
H17 1.597 -2.342 1.696
H18 0.358 -2.578 0.494
H19 -0.515 -1.583 2.774
H20 -1.153 0.685 2.357
H21 0.820 1.696 0.868
H22 -1.416 2.563 0.807
H23 -1.962 1.276 -0.263
H24 -0.694 2.138 -1.849

2.006 eV higher:
atom x y z
O1 -0.793 0.202 -2.417
C2 -0.353 -0.656 -1.451
C3 0.745 0.119 -0.494
C4 1.567 -0.821 0.206
C5 0.856 -1.891 1.063
C6 -0.062 -1.078 1.926
C7 -0.482 0.192 1.728
C8 0.110 1.033 0.529
C9 -1.087 1.928 -0.090
O10 -0.640 2.703 -1.032
H11 -1.560 -0.234 -2.888
H12 -1.171 -1.008 -0.855
H13 0.126 -1.510 -1.925
H14 1.271 0.744 -1.273
H15 2.192 -1.421 -0.582
H16 2.361 -0.281 0.678
H17 1.596 -2.309 1.710
H18 0.367 -2.531 0.476
H19 -0.485 -1.628 2.754
H20 -1.147 0.714 2.339
H21 0.829 1.709 0.813
H22 -1.389 2.613 0.811
H23 -1.875 1.255 -0.277
H24 -0.685 2.101 -1.903

NC(=O)/C=C/C=C\C(F)(F)F

4.180 eV higher:
atom x y z
N1 0.539 0.218 -3.745
C2 0.632 -0.363 -2.408
O3 1.430 -1.393 -2.146
C4 -0.232 0.288 -1.371
C5 0.051 -0.001 -0.069
C6 -0.810 0.551 0.901
C7 -0.705 0.351 2.220
C8 -0.135 -0.700 3.086
F9 0.836 -0.303 3.967
F10 0.665 -1.457 2.164
F11 -0.812 -1.358 3.612
H12 1.060 -0.214 -4.455
H13 -0.107 1.071 -3.831
H14 -0.687 1.257 -1.632
H15 0.554 -0.852 0.057
H16 -1.330 1.477 0.556
H17 -1.377 0.847 3.041

Relaxed:
atom x y z
N1 0.479 0.275 -3.690
C2 0.673 -0.256 -2.452
O3 1.399 -1.212 -2.257
C4 -0.077 0.426 -1.364
C5 0.027 -0.006 -0.100
C6 -0.697 0.646 0.978
C7 -0.716 0.350 2.284
C8 0.007 -0.742 2.999
F9 0.796 -0.228 3.954
F10 0.772 -1.506 2.222
F11 -0.866 -1.551 3.616
H12 0.970 -0.133 -4.465
H13 -0.100 1.076 -3.840
H14 -0.706 1.274 -1.612
H15 0.665 -0.854 0.095
H16 -1.307 1.491 0.677
H17 -1.317 0.948 2.955

O=C(O)CC(=O)C(=O)CCCl

Relaxed:
atom x y z
O1 -0.879 1.724 1.121
C2 0.194 1.748 1.667
O3 0.710 2.842 2.241
C4 1.106 0.558 1.799
C5 0.488 -0.614 1.078
O6 0.161 -1.641 1.622
C7 0.327 -0.451 -0.437
O8 1.074 0.297 -1.025
C9 -0.740 -1.277 -1.093
C10 -0.750 -1.072 -2.590
Cl11 -2.042 -2.050 -3.336
H12 0.065 3.552 2.118
H13 1.248 0.312 2.848
H14 2.069 0.812 1.357
H15 -0.581 -2.324 -0.829
H16 -1.698 -0.998 -0.650
H17 0.187 -1.380 -3.041
H18 -0.940 -0.036 -2.848

6.635 eV higher:
atom x y z
O1 -0.900 1.730 1.110
C2 0.491 1.712 1.725
O3 0.694 2.731 2.189
C4 1.027 0.509 1.801
C5 0.598 -0.693 1.005
O6 0.041 -1.610 1.621
C7 0.442 -0.515 -0.478
O8 1.135 0.409 -1.112
C9 -0.563 -1.282 -1.136
C10 -0.844 -1.093 -2.684
Cl11 -2.093 -2.179 -3.190
H12 0.055 3.558 2.129
H13 1.255 0.382 2.704
H14 2.047 0.796 1.373
H15 -0.477 -2.386 -0.838
H16 -1.578 -0.928 -0.722
H17 0.208 -1.375 -2.943
H18 -0.847 -0.020 -2.751

N#Cc1cccc(-c2ccc([N+](=O)[O-])cc2)c1

Relaxed:
atom x y z
N1 -4.520 0.256 -3.134
C2 -3.684 -0.255 -2.518
C3 -2.642 -0.886 -1.759
C4 -2.613 -2.276 -1.639
C5 -1.603 -2.870 -0.895
C6 -0.633 -2.089 -0.281
C7 -0.653 -0.696 -0.397
C8 0.382 0.134 0.257
C9 0.855 -0.196 1.530
C10 1.826 0.574 2.150
C11 2.322 1.680 1.478
N12 3.354 2.499 2.125
O13 3.771 3.471 1.513
O14 3.732 2.158 3.237
C15 1.877 2.039 0.216
C16 0.903 1.258 -0.389
C17 -1.669 -0.099 -1.143
H18 -3.372 -2.873 -2.123
H19 -1.566 -3.946 -0.801
H20 0.161 -2.563 0.279
H21 0.442 -1.049 2.050
H22 2.195 0.338 3.136
H23 2.296 2.903 -0.273
H24 0.563 1.511 -1.384
H25 -1.722 0.976 -1.231

11.235 eV higher:
atom x y z
N1 -4.490 0.312 -3.214
C2 -3.826 -0.244 -2.522
C3 -2.722 -0.912 -1.646
C4 -2.756 -2.351 -1.728
C5 -1.649 -2.897 -0.931
C6 -0.559 -2.119 -0.316
C7 -0.703 -0.558 -0.393
C8 0.452 0.028 0.219
C9 0.798 -0.255 1.520
C10 1.834 0.503 2.216
C11 2.352 1.710 1.438
N12 3.254 2.716 2.103
O13 3.786 3.545 1.495
O14 3.825 2.143 3.368
C15 1.935 2.185 0.190
C16 0.886 1.306 -0.371
C17 -1.519 -0.112 -1.099
H18 -3.337 -2.802 -2.063
H19 -1.566 -3.949 -0.840
H20 0.166 -2.591 0.180
H21 0.381 -0.989 2.055
H22 2.224 0.382 3.166
H23 2.220 2.830 -0.204
H24 0.481 1.501 -1.393
H25 -1.691 1.018 -1.180